Computed conformers of C=C[C@H]1CNCC[C@H](NC(=O)c2ncno2)[C@@H]1SCSC (isolated molecules, atoms numbered as in the SMILES, hydrogens last, machine-learned potential, ±0.1 kcal/mol)

| conformer | shape | ΔE (kcal/mol) |
| --- | --- | --- |
| 1 | C1-C2-C3-C4 -8°; C7-C8-N9-C10 116°; C8-N9-C10-O11 0°; N9-C10-C12-N13 177°; C8-C17-S18-C19 104°; hydrogen bond N9-H···N5 2.20 Å | 0.00 |
| 2 | C1-C2-C3-C4 135°; C7-C8-N9-C10 74°; C8-N9-C10-O11 -4°; N9-C10-C12-N13 2°; C8-C17-S18-C19 69° | 1.53 |
| 3 | C1-C2-C3-C4 117°; C7-C8-N9-C10 81°; C8-N9-C10-O11 0°; N9-C10-C12-N13 5°; C8-C17-S18-C19 133° | 2.37 |
| 4 | C1-C2-C3-C4 120°; C7-C8-N9-C10 83°; C8-N9-C10-O11 0°; N9-C10-C12-N13 -175°; C8-C17-S18-C19 130° | 4.87 |
| 5 | C1-C2-C3-C4 134°; C7-C8-N9-C10 88°; C8-N9-C10-O11 3°; N9-C10-C12-N13 180°; C8-C17-S18-C19 161° | 5.05 |